# Bond strengths (calculated, gas phase, 298.15 K, from a machine-learned potential, ±0.02 eV)

## COCOc1cccc(F)c1

| bond | radicals formed | bond dissociation enthalpy (eV) |
| --- | --- | --- |
| C-F | COCOc1c[c]ccc1 + [F] (fluorine atom) | 5.479 |
| C-H | COCOc1[c]c(F)ccc1 + [H] (hydrogen atom) | 5.090 |
| C-H | COCOc1cc[c]c(F)c1 + [H] (hydrogen atom) | 5.031 |
| C-H | COCOc1[c]ccc(F)c1 + [H] (hydrogen atom) | 4.951 |
| C-H | COCOc1c[c]cc(F)c1 + [H] (hydrogen atom) | 4.893 |
| C-O | COC[O] + Fc1c[c]ccc1 | 4.366 |
| C-H | [CH2]OCOc1cccc(F)c1 + [H] (hydrogen atom) | 4.237 |
| C-H | CO[CH]Oc1cccc(F)c1 + [H] (hydrogen atom) | 4.236 |
| C-O | C[O] (methoxy radical) + [CH2]Oc1cccc(F)c1 | 3.881 |
| C-O | [CH3] (methyl radical) + [O]COc1cccc(F)c1 | 3.653 |
| C-O | [CH2]OC + [O]c1cccc(F)c1 | 3.040 |

## N#Cc1cnc(C(F)(F)F)nc1

| bond | radicals formed | bond dissociation enthalpy (eV) |
| --- | --- | --- |
| C-C | [C]#N + FC(F)(F)c1nc[c]cn1 | 5.699 |
| C-F | N#Cc1cnc([C](F)F)nc1 + [F] (fluorine atom) | 4.985 |
| C-H | N#Cc1[c]nc(C(F)(F)F)nc1 + [H] (hydrogen atom) | 4.736 |
| C-C | N#Cc1cn[c]nc1 + F[C](F)F | 4.448 |